Enthalpies of homolysis (calculated, isolated molecules, 298.15 K, machine-learned potential, ±0.02 eV)

CC(=O)C1CC([N+](=O)[O-])C(=O)O1:

{"bond": "C-C", "radicals_formed": "methyl radical, [CH3] + O=[C]C1CC([N+](=O)[O-])C(=O)O1", "enthalpy_of_homolysis_ev": 3.835}
{"bond": "C-C", "radicals_formed": "acetyl radical, C[C]=O + O=C1O[CH]CC1[N+](=O)[O-]", "enthalpy_of_homolysis_ev": 3.553}
{"bond": "C-H", "radicals_formed": "[CH2]C(=O)C1CC([N+](=O)[O-])C(=O)O1 + hydrogen atom, [H]", "enthalpy_of_homolysis_ev": 4.209}
{"bond": "C-H", "radicals_formed": "CC(=O)[C]1CC([N+](=O)[O-])C(=O)O1 + hydrogen atom, [H]", "enthalpy_of_homolysis_ev": 3.815}
{"bond": "C-H", "radicals_formed": "CC(=O)C1[CH]C([N+](=O)[O-])C(=O)O1 + hydrogen atom, [H]", "enthalpy_of_homolysis_ev": 4.299}
{"bond": "C-H", "radicals_formed": "CC(=O)C1C[C]([N+](=O)[O-])C(=O)O1 + hydrogen atom, [H]", "enthalpy_of_homolysis_ev": 4.242}
{"bond": "C-N", "radicals_formed": "CC(=O)C1C[CH]C(=O)O1 + O=[N+][O-]", "enthalpy_of_homolysis_ev": 2.202}

COC(=O)C(F)COC(C)=O:

{"bond": "C-O", "radicals_formed": "methyl radical, [CH3] + CC(=O)OCC(F)C([O])=O", "enthalpy_of_homolysis_ev": 3.921}
{"bond": "C-O", "radicals_formed": "methoxy radical, C[O] + CC(=O)OCC(F)[C]=O", "enthalpy_of_homolysis_ev": 4.389}
{"bond": "C-C", "radicals_formed": "CO[C]=O + CC(=O)OC[CH]F", "enthalpy_of_homolysis_ev": 3.919}
{"bond": "C-F", "radicals_formed": "COC(=O)[CH]COC(C)=O + fluorine atom, [F]", "enthalpy_of_homolysis_ev": 4.565}
{"bond": "C-C", "radicals_formed": "COC(=O)[CH]F + [CH2]OC(C)=O", "enthalpy_of_homolysis_ev": 3.651}
{"bond": "C-O", "radicals_formed": "[CH2]C(F)C(=O)OC + CC([O])=O", "enthalpy_of_homolysis_ev": 3.876}
{"bond": "C-O", "radicals_formed": "COC(=O)C(F)C[O] + acetyl radical, C[C]=O", "enthalpy_of_homolysis_ev": 4.387}
{"bond": "C-C", "radicals_formed": "COC(=O)C(F)CO[C]=O + methyl radical, [CH3]", "enthalpy_of_homolysis_ev": 4.176}
{"bond": "C-H", "radicals_formed": "[CH2]OC(=O)C(F)COC(C)=O + hydrogen atom, [H]", "enthalpy_of_homolysis_ev": 4.367}
{"bond": "C-H", "radicals_formed": "COC(=O)[C](F)COC(C)=O + hydrogen atom, [H]", "enthalpy_of_homolysis_ev": 4.063}
{"bond": "C-H", "radicals_formed": "COC(=O)C(F)[CH]OC(C)=O + hydrogen atom, [H]", "enthalpy_of_homolysis_ev": 4.336}
{"bond": "C-H", "radicals_formed": "[CH2]C(=O)OCC(F)C(=O)OC + hydrogen atom, [H]", "enthalpy_of_homolysis_ev": 4.294}

CC(C)(C)CNC(=O)C[N+](=O)[O-]:

{"bond": "C-C", "radicals_formed": "methyl radical, [CH3] + C[C](C)CNC(=O)C[N+](=O)[O-]", "enthalpy_of_homolysis_ev": 3.851}
{"bond": "C-C", "radicals_formed": "tert-butyl radical, C[C](C)C + [CH2]NC(=O)C[N+](=O)[O-]", "enthalpy_of_homolysis_ev": 3.569}
{"bond": "C-N", "radicals_formed": "[CH2]C(C)(C)C + [NH]C(=O)C[N+](=O)[O-]", "enthalpy_of_homolysis_ev": 4.389}
{"bond": "C-N", "radicals_formed": "CC(C)(C)C[NH] + O=[C]C[N+](=O)[O-]", "enthalpy_of_homolysis_ev": 4.370}
{"bond": "C-C", "radicals_formed": "CC(C)(C)CN[C]=O + [CH2][N+](=O)[O-]", "enthalpy_of_homolysis_ev": 3.733}
{"bond": "C-H", "radicals_formed": "[CH2]C(C)(C)CNC(=O)C[N+](=O)[O-] + hydrogen atom, [H]", "enthalpy_of_homolysis_ev": 4.442}
{"bond": "C-H", "radicals_formed": "CC(C)(C)[CH]NC(=O)C[N+](=O)[O-] + hydrogen atom, [H]", "enthalpy_of_homolysis_ev": 4.112}
{"bond": "N-H", "radicals_formed": "CC(C)(C)C[N]C(=O)C[N+](=O)[O-] + hydrogen atom, [H]", "enthalpy_of_homolysis_ev": 4.726}
{"bond": "C-H", "radicals_formed": "CC(C)(C)CNC(=O)[CH][N+](=O)[O-] + hydrogen atom, [H]", "enthalpy_of_homolysis_ev": 4.162}
{"bond": "C-N", "radicals_formed": "[CH2]C(=O)NCC(C)(C)C + O=[N+][O-]", "enthalpy_of_homolysis_ev": 2.428}

CCc1cccc(C(=O)CS)c1:

{"bond": "C-C", "radicals_formed": "methyl radical, [CH3] + [CH2]c1cccc(C(=O)CS)c1", "enthalpy_of_homolysis_ev": 3.379}
{"bond": "C-C", "radicals_formed": "ethyl radical, [CH2]C + O=C(CS)c1c[c]ccc1", "enthalpy_of_homolysis_ev": 4.448}
{"bond": "C-C", "radicals_formed": "CCc1c[c]ccc1 + O=[C]CS", "enthalpy_of_homolysis_ev": 4.248}
{"bond": "C-C", "radicals_formed": "CCc1cccc([C]=O)c1 + [CH2]S", "enthalpy_of_homolysis_ev": 3.327}
{"bond": "C-S", "radicals_formed": "[CH2]C(=O)c1cccc(CC)c1 + sulfanyl radical, [SH]", "enthalpy_of_homolysis_ev": 2.953}
{"bond": "C-H", "radicals_formed": "[CH2]Cc1cccc(C(=O)CS)c1 + hydrogen atom, [H]", "enthalpy_of_homolysis_ev": 4.413}
{"bond": "C-H", "radicals_formed": "C[CH]c1cccc(C(=O)CS)c1 + hydrogen atom, [H]", "enthalpy_of_homolysis_ev": 3.798}
{"bond": "C-H", "radicals_formed": "CCc1[c]ccc(C(=O)CS)c1 + hydrogen atom, [H]", "enthalpy_of_homolysis_ev": 4.885}
{"bond": "C-H", "radicals_formed": "CCc1c[c]cc(C(=O)CS)c1 + hydrogen atom, [H]", "enthalpy_of_homolysis_ev": 4.884}
{"bond": "C-H", "radicals_formed": "CCc1cc[c]c(C(=O)CS)c1 + hydrogen atom, [H]", "enthalpy_of_homolysis_ev": 4.847}
{"bond": "C-H", "radicals_formed": "CCc1cccc(C(=O)[CH]S)c1 + hydrogen atom, [H]", "enthalpy_of_homolysis_ev": 3.512}
{"bond": "S-H", "radicals_formed": "CCc1cccc(C(=O)C[S])c1 + hydrogen atom, [H]", "enthalpy_of_homolysis_ev": 3.796}
{"bond": "C-H", "radicals_formed": "CCc1[c]c(C(=O)CS)ccc1 + hydrogen atom, [H]", "enthalpy_of_homolysis_ev": 4.822}

COC(=O)c1cc2cccc(Br)c2[nH]1:

{"bond": "C-O", "radicals_formed": "methyl radical, [CH3] + [O]C(=O)c1cc2cccc(Br)c2[nH]1", "enthalpy_of_homolysis_ev": 3.905}
{"bond": "C-O", "radicals_formed": "methoxy radical, C[O] + O=[C]c1cc2cccc(Br)c2[nH]1", "enthalpy_of_homolysis_ev": 4.399}
{"bond": "C-C", "radicals_formed": "CO[C]=O + Brc1cccc2c[c][nH]c12", "enthalpy_of_homolysis_ev": 5.044}
{"bond": "C-Br", "radicals_formed": "COC(=O)c1cc2ccc[c]c2[nH]1 + bromine atom, [Br]", "enthalpy_of_homolysis_ev": 3.645}
{"bond": "C-H", "radicals_formed": "[CH2]OC(=O)c1cc2cccc(Br)c2[nH]1 + hydrogen atom, [H]", "enthalpy_of_homolysis_ev": 4.307}
{"bond": "C-H", "radicals_formed": "COC(=O)c1[c]c2cccc(Br)c2[nH]1 + hydrogen atom, [H]", "enthalpy_of_homolysis_ev": 5.235}
{"bond": "C-H", "radicals_formed": "COC(=O)c1cc2[c]ccc(Br)c2[nH]1 + hydrogen atom, [H]", "enthalpy_of_homolysis_ev": 4.936}
{"bond": "C-H", "radicals_formed": "COC(=O)c1cc2c[c]cc(Br)c2[nH]1 + hydrogen atom, [H]", "enthalpy_of_homolysis_ev": 4.911}
{"bond": "C-H", "radicals_formed": "COC(=O)c1cc2cc[c]c(Br)c2[nH]1 + hydrogen atom, [H]", "enthalpy_of_homolysis_ev": 4.954}
{"bond": "N-H", "radicals_formed": "COC(=O)C1=Cc2cccc(Br)c2[N]1 + hydrogen atom, [H]", "enthalpy_of_homolysis_ev": 4.279}

CC(C)c1ncc(C(=O)O)cn1:

{"bond": "C-C", "radicals_formed": "methyl radical, [CH3] + C[CH]c1ncc(C(=O)O)cn1", "enthalpy_of_homolysis_ev": 3.342}
{"bond": "C-C", "radicals_formed": "isopropyl radical, C[CH]C + O=C(O)c1cn[c]nc1", "enthalpy_of_homolysis_ev": 4.402}
{"bond": "C-C", "radicals_formed": "CC(C)c1nc[c]cn1 + O=[C]O", "enthalpy_of_homolysis_ev": 4.658}
{"bond": "C-O", "radicals_formed": "CC(C)c1ncc([C]=O)cn1 + hydroxyl radical, [OH]", "enthalpy_of_homolysis_ev": 4.772}
{"bond": "C-H", "radicals_formed": "[CH2]C(C)c1ncc(C(=O)O)cn1 + hydrogen atom, [H]", "enthalpy_of_homolysis_ev": 4.442}
{"bond": "C-H", "radicals_formed": "C[C](C)c1ncc(C(=O)O)cn1 + hydrogen atom, [H]", "enthalpy_of_homolysis_ev": 3.673}
{"bond": "C-H", "radicals_formed": "CC(C)c1n[c]c(C(=O)O)cn1 + hydrogen atom, [H]", "enthalpy_of_homolysis_ev": 4.645}
{"bond": "O-H", "radicals_formed": "CC(C)c1ncc(C([O])=O)cn1 + hydrogen atom, [H]", "enthalpy_of_homolysis_ev": 4.811}

COc1ccc2cccc(OC(C)=O)c2c1:

{"bond": "C-O", "radicals_formed": "methyl radical, [CH3] + CC(=O)Oc1cccc2ccc([O])cc12", "enthalpy_of_homolysis_ev": 2.763}
{"bond": "C-O", "radicals_formed": "methoxy radical, C[O] + CC(=O)Oc1cccc2cc[c]cc12", "enthalpy_of_homolysis_ev": 4.472}
{"bond": "C-O", "radicals_formed": "COc1ccc2ccc[c]c2c1 + CC([O])=O", "enthalpy_of_homolysis_ev": 4.350}
{"bond": "C-O", "radicals_formed": "COc1ccc2cccc([O])c2c1 + acetyl radical, C[C]=O", "enthalpy_of_homolysis_ev": 2.988}
{"bond": "C-C", "radicals_formed": "COc1ccc2cccc(O[C]=O)c2c1 + methyl radical, [CH3]", "enthalpy_of_homolysis_ev": 4.043}
{"bond": "C-H", "radicals_formed": "[CH2]Oc1ccc2cccc(OC(C)=O)c2c1 + hydrogen atom, [H]", "enthalpy_of_homolysis_ev": 4.245}
{"bond": "C-H", "radicals_formed": "COc1[c]cc2cccc(OC(C)=O)c2c1 + hydrogen atom, [H]", "enthalpy_of_homolysis_ev": 4.950}
{"bond": "C-H", "radicals_formed": "COc1c[c]c2cccc(OC(C)=O)c2c1 + hydrogen atom, [H]", "enthalpy_of_homolysis_ev": 4.914}
{"bond": "C-H", "radicals_formed": "COc1ccc2[c]ccc(OC(C)=O)c2c1 + hydrogen atom, [H]", "enthalpy_of_homolysis_ev": 4.925}
{"bond": "C-H", "radicals_formed": "COc1ccc2c[c]cc(OC(C)=O)c2c1 + hydrogen atom, [H]", "enthalpy_of_homolysis_ev": 4.914}
{"bond": "C-H", "radicals_formed": "COc1ccc2cc[c]c(OC(C)=O)c2c1 + hydrogen atom, [H]", "enthalpy_of_homolysis_ev": 4.932}
{"bond": "C-H", "radicals_formed": "[CH2]C(=O)Oc1cccc2ccc(OC)cc12 + hydrogen atom, [H]", "enthalpy_of_homolysis_ev": 4.272}
{"bond": "C-H", "radicals_formed": "COc1[c]c2c(OC(C)=O)cccc2cc1 + hydrogen atom, [H]", "enthalpy_of_homolysis_ev": 4.924}

CC(=O)Nc1ccc2cc(C(=O)O)oc2c1:

{"bond": "C-C", "radicals_formed": "methyl radical, [CH3] + O=[C]Nc1ccc2cc(C(=O)O)oc2c1", "enthalpy_of_homolysis_ev": 3.829}
{"bond": "C-N", "radicals_formed": "acetyl radical, C[C]=O + [NH]c1ccc2cc(C(=O)O)oc2c1", "enthalpy_of_homolysis_ev": 3.546}
{"bond": "C-N", "radicals_formed": "CC([NH])=O + O=C(O)c1cc2cc[c]cc2o1", "enthalpy_of_homolysis_ev": 4.775}
{"bond": "C-C", "radicals_formed": "CC(=O)Nc1ccc2c[c]oc2c1 + O=[C]O", "enthalpy_of_homolysis_ev": 4.863}
{"bond": "C-O", "radicals_formed": "CC(=O)Nc1ccc2cc([C]=O)oc2c1 + hydroxyl radical, [OH]", "enthalpy_of_homolysis_ev": 4.710}
{"bond": "C-H", "radicals_formed": "[CH2]C(=O)Nc1ccc2cc(C(=O)O)oc2c1 + hydrogen atom, [H]", "enthalpy_of_homolysis_ev": 4.243}
{"bond": "N-H", "radicals_formed": "CC(=O)[N]c1ccc2cc(C(=O)O)oc2c1 + hydrogen atom, [H]", "enthalpy_of_homolysis_ev": 4.120}
{"bond": "C-H", "radicals_formed": "CC(=O)Nc1[c]cc2cc(C(=O)O)oc2c1 + hydrogen atom, [H]", "enthalpy_of_homolysis_ev": 4.925}
{"bond": "C-H", "radicals_formed": "CC(=O)Nc1c[c]c2cc(C(=O)O)oc2c1 + hydrogen atom, [H]", "enthalpy_of_homolysis_ev": 4.939}
{"bond": "C-H", "radicals_formed": "CC(=O)Nc1ccc2[c]c(C(=O)O)oc2c1 + hydrogen atom, [H]", "enthalpy_of_homolysis_ev": 5.248}
{"bond": "O-H", "radicals_formed": "CC(=O)Nc1ccc2cc(C([O])=O)oc2c1 + hydrogen atom, [H]", "enthalpy_of_homolysis_ev": 4.789}
{"bond": "C-H", "radicals_formed": "CC(=O)Nc1[c]c2oc(C(=O)O)cc2cc1 + hydrogen atom, [H]", "enthalpy_of_homolysis_ev": 5.021}